**Isomers, computed (isolated molecules, 298.15 K)**

**C14H18FNO (±0.3 kcal/mol)**

{"isomer": "CC(=O)N[C@H]1CC[C@H](c2ccc(F)cc2)CC1", "relative_enthalpy_kcal_per_mol": 0.0}
{"isomer": "CC(=O)N[C@H]1CC[C@@H](c2ccc(F)cc2)CC1", "relative_enthalpy_kcal_per_mol": 0.9}

**C11H10N2O4 (±0.3 kcal/mol)**

{"isomer": "C[C@@H]1C(=O)NC(=O)[C@H]1c1ccc([N+](=O)[O-])cc1", "relative_enthalpy_kcal_per_mol": 0.0}
{"isomer": "C[C@@H]1C(=O)NC(=O)[C@@H]1c1ccc([N+](=O)[O-])cc1", "relative_enthalpy_kcal_per_mol": 1.3}

**C8H11NOS (±0.2 kcal/mol)**

{"isomer": "CCC/C(=N\\O)c1cccs1", "relative_enthalpy_kcal_per_mol": 0.0}
{"isomer": "CCC/C(=N/O)c1cccs1", "relative_enthalpy_kcal_per_mol": 0.6}

**C11H8ClN (±0.2 kcal/mol)**

{"isomer": "C=C(Cl)/C=C/c1ccc(C#N)cc1", "relative_enthalpy_kcal_per_mol": 0.0}
{"isomer": "C=C(Cl)/C=C\\c1ccc(C#N)cc1", "relative_enthalpy_kcal_per_mol": 5.5}

**C13H18N2O2 (±0.3 kcal/mol)**

{"isomer": "COC(=O)[C@@H]1CCNC[C@H]1Cc1cccnc1", "relative_enthalpy_kcal_per_mol": 0.0}
{"isomer": "COC(=O)[C@@H]1CCNC[C@@H]1Cc1cccnc1", "relative_enthalpy_kcal_per_mol": 0.7}

**C11H14O (±0.2 kcal/mol)**

{"isomer": "C/C=C/c1cccc(CCO)c1", "relative_enthalpy_kcal_per_mol": 0.0}
{"isomer": "C/C=C\\c1cccc(CCO)c1", "relative_enthalpy_kcal_per_mol": 2.0}

**C9H11NO4S (±0.7 kcal/mol)**

{"isomer": "O=C(O)CS(=O)(=O)NCc1ccccc1", "relative_enthalpy_kcal_per_mol": 0.0}
{"isomer": "CS(=O)(=O)CNC(=O)c1cccc(O)c1", "relative_enthalpy_kcal_per_mol": 2.2}
{"isomer": "CC(=O)OCNS(=O)(=O)c1ccccc1", "relative_enthalpy_kcal_per_mol": 3.3}
{"isomer": "CC(=O)c1ccc(NO)cc1S(C)(=O)=O", "relative_enthalpy_kcal_per_mol": 51.5}
{"isomer": "O=[N+]([O-])c1ccc(C[C@@H](O)[C@@H](O)S)cc1", "relative_enthalpy_kcal_per_mol": 67.6}

**C13H17N3O3 (±0.3 kcal/mol)**

{"isomer": "C#C[C@@H]1OC[C@H]2[C@@H](Cc3conc3N2CO)[C@@H]1NC", "relative_enthalpy_kcal_per_mol": 0.0}
{"isomer": "C#C[C@@H]1OC[C@H]2[C@@H](Cc3conc3N2CO)[C@H]1NC", "relative_enthalpy_kcal_per_mol": 0.7}
{"isomer": "C#C[C@@H]1OC[C@@H]2[C@@H](Cc3conc3N2CO)[C@H]1NC", "relative_enthalpy_kcal_per_mol": 1.5}
{"isomer": "C#C[C@@H]1OC[C@@H]2[C@H](Cc3conc3N2CO)[C@@H]1NC", "relative_enthalpy_kcal_per_mol": 2.0}